Calculated bond lengths and angles (gas phase, atoms numbered as in the SMILES, hydrogens last):

C[C@H](CC=O)P(C)C

bond	length (Å)
C1-C2	1.527
C2-C3	1.523
C3-C4	1.505
C4=O5	1.207
C2-P6	1.854
P6-C7	1.839
P6-C8	1.837
C1-H9	1.092
C1-H10	1.089
C1-H11	1.088
C2-H12	1.094
C3-H13	1.095
C3-H14	1.096
C4-H15	1.105
C7-H16	1.089
C7-H17	1.092
C7-H18	1.090
C8-H19	1.090
C8-H20	1.088
C8-H21	1.092

angle	value (degrees)
C1-C2-C3	110.5
C1-C2-P6	110.6
C3-C2-P6	109.7
C2-C3-C4	114.4
C3-C4-O5	124.8
C2-P6-C7	99.5
C2-P6-C8	99.6
C7-P6-C8	98.1

C#C[C@](c1ccno1)([C@@H](F)C#N)[C@@H](OC)N(C)COCCl

bond	length (Å)
C1#C2	1.203
C2-C3	1.464
C3-C4	1.503
C4:C5	1.354
C5:C6	1.419
C6:N7	1.307
N7:O8	1.395
C3-C9	1.551
C9-F10	1.374
C9-C11	1.473
C11#N12	1.155
C3-C13	1.563
C13-O14	1.409
O14-C15	1.421
C13-N16	1.435
N16-C17	1.461
N16-C18	1.442
C18-O19	1.431
O19-C20	1.376
C20-Cl21	1.810
O8:C4	1.345
C1-H22	1.062
C5-H23	1.073
C6-H24	1.077
C9-H25	1.088
C13-H26	1.092
C15-H27	1.091
C15-H28	1.086
C15-H29	1.092
C17-H30	1.088
C17-H31	1.095
C17-H32	1.089
C18-H33	1.084
C18-H34	1.090
C20-H35	1.089
C20-H36	1.083

angle	value (degrees)
C1-C2-C3	177.5
C2-C3-C4	108.3
C2-C3-C9	107.6
C2-C3-C13	113.0
C4-C3-C9	110.4
C4-C3-C13	108.5
C9-C3-C13	109.0
C3-C4-C5	133.4
C3-C4-O8	116.3
C5-C4-O8	110.3
C4-C5-C6	103.2
C5-C6-N7	112.4
C6-N7-O8	105.2
N7-O8-C4	108.9

COc1cc(C(C)=O)cc(C(F)(F)F)c1

bond	length (Å)
C1-O2	1.418
O2-C3	1.353
C3:C4	1.386
C4:C5	1.400
C5-C6	1.498
C6-C7	1.506
C6=O8	1.214
C5:C9	1.387
C9:C10	1.396
C10-C11	1.501
C11-F12	1.334
C11-F13	1.339
C11-F14	1.341
C10:C15	1.380
C15:C3	1.401
C1-H16	1.091
C1-H17	1.084
C1-H18	1.091
C4-H19	1.079
C7-H20	1.090
C7-H21	1.085
C7-H22	1.090
C9-H23	1.080
C15-H24	1.079

angle	value (degrees)
C1-O2-C3	116.8
O2-C3-C4	124.6
O2-C3-C15	115.4
C4-C3-C15	120.0
C3-C4-C5	119.8
C4-C5-C6	117.6
C4-C5-C9	120.5
C6-C5-C9	121.9
C5-C6-C7	118.5
C5-C6-O8	120.2
C7-C6-O8	121.3
C5-C9-C10	119.0
C9-C10-C11	118.5
C9-C10-C15	121.2

CC(=O)COC(=O)Cc1ccccc1

bond	length (Å)
C1-C2	1.500
C2=O3	1.209
C2-C4	1.523
C4-O5	1.429
O5-C6	1.348
C6=O7	1.203
C6-C8	1.508
C8-C9	1.511
C9:C10	1.394
C10:C11	1.390
C11:C12	1.391
C12:C13	1.391
C13:C14	1.391
C14:C9	1.393
C1-H15	1.091
C1-H16	1.090
C1-H17	1.085
C4-H18	1.086
C4-H19	1.088
C8-H20	1.087
C8-H21	1.088
C10-H22	1.082
C11-H23	1.081
C12-H24	1.081
C13-H25	1.081
C14-H26	1.082

angle	value (degrees)
C1-C2-O3	123.3
C1-C2-C4	119.1
O3-C2-C4	117.5
C2-C4-O5	114.0
C4-O5-C6	115.8
O5-C6-O7	123.8
O5-C6-C8	110.8
O7-C6-C8	125.4
C6-C8-C9	108.6
C8-C9-C10	120.0
C8-C9-C14	120.7
C10-C9-C14	119.2
C9-C10-C11	120.4
C10-C11-C12	120.1

N#CCCSC(=O)CC1CC1

bond	length (Å)
N1#C2	1.156
C2-C3	1.463
C3-C4	1.527
C4-S5	1.802
S5-C6	1.774
C6=O7	1.208
C6-C8	1.510
C8-C9	1.509
C9-C10	1.502
C10-C11	1.505
C11-C9	1.500
C3-H12	1.090
C3-H13	1.088
C4-H14	1.088
C4-H15	1.087
C8-H16	1.091
C8-H17	1.091
C9-H18	1.081
C10-H19	1.080
C10-H20	1.079
C11-H21	1.079
C11-H22	1.080

angle	value (degrees)
N1-C2-C3	178.7
C2-C3-C4	112.1
C3-C4-S5	113.2
C4-S5-C6	98.7
S5-C6-O7	122.9
S5-C6-C8	113.6
O7-C6-C8	123.5
C6-C8-C9	109.9
C8-C9-C10	118.9
C8-C9-C11	118.9
C10-C9-C11	60.2
C9-C10-C11	59.8
C10-C11-C9	60.0

NN[C@H]1CCc2[nH]cnc21

bond	length (Å)
N1-N2	1.429
N2-C3	1.460
C3-C4	1.556
C4-C5	1.559
C5-C6	1.489
C6:N7	1.371
N7:C8	1.371
C8:N9	1.315
N9:C10	1.377
C10-C3	1.499
C10:C6	1.354
N1-H11	1.017
N1-H12	1.011
N2-H13	1.013
C3-H14	1.093
C4-H15	1.087
C4-H16	1.091
C5-H17	1.090
C5-H18	1.091
N7-H19	1.003
C8-H20	1.076

angle	value (degrees)
N1-N2-C3	113.3
N2-C3-C4	110.0
N2-C3-C10	116.8
C4-C3-C10	101.0
C3-C4-C5	109.2
C4-C5-C6	100.0
C5-C6-N7	139.6
C5-C6-C10	114.5
N7-C6-C10	105.8
C6-N7-C8	106.1
N7-C8-N9	112.7
C8-N9-C10	103.8
N9-C10-C3	136.0
N9-C10-C6	111.7